Proton affinities of CC(C#N)CN, calculated (gas phase, 298.15 K, from a machine-learned potential, ±0.4 kcal/mol):

{"ion_formed": "CC(C#N)C[NH3+]", "atom": "N", "proton_affinity_kcal_per_mol": 210.8}
{"ion_formed": "CC(C#[NH+])CN", "atom": "N", "proton_affinity_kcal_per_mol": 196.0}